Calculated conformers (gas phase, atoms numbered as in the SMILES, hydrogens last, machine-learned potential, ±0.1 kcal/mol):

**CN(C)[C@]12CCC[C@@H]1CCC[C@@]2(B(O)O)C(=O)c1cc[nH]c1**

| conformer | shape | ΔE (kcal/mol) |
| --- | --- | --- |
| 1 | C1-N2-C4-C5 -37°; C11-C12-B13-O14 161°; C12-B13-O14-H42 -179°; C12-B13-O15-H43 -10°; C11-C12-C16-O17 115°; N2 on C4 axial; C5 on C4 equatorial; C7 on C8 equatorial; B13 on C12 equatorial; C16 on C12 axial | 0.00 |
| 2 | C1-N2-C4-C5 10°; C11-C12-B13-O14 -133°; C12-B13-O14-H42 3°; C12-B13-O15-H43 177°; C11-C12-C16-O17 14°; hydrogen bond O14-H···N2 1.68 Å | 1.96 |
| 3 | C1-N2-C4-C5 54°; C11-C12-B13-O14 -161°; C12-B13-O14-H42 6°; C12-B13-O15-H43 -2°; C11-C12-C16-O17 -12°; N2 on C4 axial; C5 on C4 equatorial; C7 on C8 equatorial; B13 on C12 equatorial; C16 on C12 axial | 5.85 |
| 4 | C1-N2-C4-C5 92°; C11-C12-B13-O14 -83°; C12-B13-O14-H42 169°; C12-B13-O15-H43 -171°; C11-C12-C16-O17 19°; N2 on C4 axial; C5 on C4 equatorial; C7 on C8 equatorial; B13 on C12 equatorial; C16 on C12 axial | 10.98 |

**CN(C)[C@]12CCC[C@@H]1CCS2**

| conformer | shape | ΔE (kcal/mol) |
| --- | --- | --- |
| 1 | C1-N2-C4-C5 -75° | 0.00 |
| 2 | C1-N2-C4-C5 -63° | 3.88 |
| 3 | C1-N2-C4-C5 172° | 5.86 |

**CN(C)[C@]12CCC[C@H]1N(/C=N\O)C[C@H]([N+](=O)[O-])C2**

| conformer | shape | ΔE (kcal/mol) |
| --- | --- | --- |
| 1 | C1-N2-C4-C5 78°; C8-N9-C10-N11 158°; C10-N11-O12-H33 -180°; C13-C14-N15-O16 3° | 0.00 |
| 2 | C1-N2-C4-C5 159°; C8-N9-C10-N11 155°; C10-N11-O12-H33 -179°; C13-C14-N15-O16 -44° | 0.46 |
| 3 | C1-N2-C4-C5 -177°; C8-N9-C10-N11 168°; C10-N11-O12-H33 -177°; C13-C14-N15-O16 131° | 0.68 |
| 4 | C1-N2-C4-C5 160°; C8-N9-C10-N11 168°; C10-N11-O12-H33 -178°; C13-C14-N15-O16 127° | 0.74 |
| 5 | C1-N2-C4-C5 161°; C8-N9-C10-N11 -22°; C10-N11-O12-H33 180°; C13-C14-N15-O16 -59° | 3.36 |